Distorted molecules, calculated positions (bohr) and forces (hartree/bohr, ±0.00018). Atoms in the order of the SMILES, hydrogens last

**CC(C)(C)[C@H]1O[C@H]1c1ccc([N+](=O)[O-])cc1**

Energy above the relaxed shape: 0.0212 hartree

atom  x (bohr)  y (bohr)  z (bohr)  Fx (hartree/bohr)  Fy (hartree/bohr)  Fz (hartree/bohr)
C1    -4.979    3.093     3.328     -0.0003            -0.0093            -0.0023
C2    -2.979    2.338     1.381     0.0120             -0.0134            -0.0169
C3    -3.107    -0.545    0.619     -0.1116            0.0447             0.1455
C4    -3.341    3.873     -1.038    -0.0005            0.0032             0.0006
C5    -0.448    3.083     2.490     -0.0001            0.0013             -0.0001
O6    0.744     1.485     4.321     0.0000             0.0001             -0.0001
C7    2.062     1.982     2.020     0.0001             0.0001             0.0002
C8    2.623     -0.200    0.340     0.0002             0.0005             0.0007
C9    2.598     -2.657    1.279     0.0000             -0.0005            0.0000
C10   3.172     -4.681    -0.288    0.0002             -0.0001            0.0002
C11   3.773     -4.196    -2.791    0.0000             0.0008             0.0000
N12   4.373     -6.323    -4.463    0.0001             -0.0008            -0.0001
O13   4.851     -5.848    -6.672    0.0001             0.0002             -0.0002
O14   4.360     -8.443    -3.547    -0.0001            0.0002             0.0001
C15   3.841     -1.765    -3.771    0.0001             -0.0006            0.0002
C16   3.276     0.236     -2.175    -0.0002            0.0003             -0.0006
H17   -4.886    5.110     3.747     0.0012             -0.0007            -0.0011
H18   -6.865    2.676     2.612     -0.0004            0.0001             0.0001
H19   -4.709    2.053     5.086     -0.0003            0.0001             0.0003
H20   -2.753    -1.615    2.447     0.0035             0.0063             -0.0268
H21   -2.075    -1.058    -0.775    0.0691             -0.0332            -0.0928
H22   -5.212    -0.869    0.318     0.0266             -0.0004            -0.0065
H23   -5.214    3.527     -1.825    0.0003             -0.0001            0.0002
H24   -1.943    3.347     -2.458    0.0001             0.0003             -0.0001
H25   -3.171    5.896     -0.675    0.0000             0.0004             -0.0005
H26   -0.410    5.063     3.044     0.0003             0.0005             0.0004
H27   3.651     3.266     2.252     -0.0002            -0.0002            -0.0001
H28   2.097     -2.968    3.232     0.0000             0.0000             0.0000
H29   3.160     -6.603    0.391     0.0000             0.0002             -0.0001
H30   4.328     -1.480    -5.728    0.0000             0.0001             -0.0002
H31   3.323     2.149     -2.897    0.0000             -0.0002            0.0001

**O=C(O)CCC(=O)OC(=O)Cc1ccc(Cl)cc1**

Energy above the relaxed shape: 0.2187 hartree

atom  x (bohr)  y (bohr)  z (bohr)  Fx (hartree/bohr)  Fy (hartree/bohr)  Fz (hartree/bohr)
O1    0.251     -2.986    4.808     -0.0035            -0.0933            -0.1328
C2    -0.361    -2.148    6.687     0.1109             0.1506             0.0506
O3    -1.533    -2.916    8.551     -0.0030            0.0444             0.1075
C4    1.088     0.259     7.360     -0.0004            0.0637             0.0260
C5    3.161     1.053     5.442     -0.0302            0.0240             -0.0067
C6    2.163     1.474     2.625     -0.0087            -0.0271            0.0696
O7    3.487     0.928     0.940     0.0053             0.0069             -0.0409
O8    -0.399    2.306     2.465     0.0799             0.0063             0.1105
C9    -1.418    2.465     0.293     0.0073             -0.0605            -0.0289
O10   -1.960    4.318     -0.661    -0.0349            0.1142             -0.0481
C11   -1.816    0.064     -0.767    0.0804             -0.1548            -0.0779
C12   -1.221    -0.462    -3.839    -0.0282            0.0517             0.0972
C13   -3.193    0.293     -5.176    0.0685             -0.0156            -0.1223
C14   -2.417    0.334     -8.131    -0.2140            0.0415             0.1245
C15   -0.295    -0.211    -8.907    0.1604             -0.0654            -0.0323
Cl16  0.227     -0.415    -12.127   0.0073             0.0010             -0.0066
C17   1.725     -1.104    -7.141    0.0228             0.0223             -0.0920
C18   1.221     -0.933    -4.744    0.0287             -0.0158            0.0867
H19   -2.501    -4.085    7.955     -0.0922            -0.1172            -0.0334
H20   2.029     0.233     9.337     -0.0199            -0.0057            -0.0308
H21   -0.260    1.998     7.427     0.0165             -0.0329            0.0034
H22   4.795     -0.260    5.491     -0.0116            0.0125             -0.0105
H23   3.697     3.034     5.995     0.0044             -0.0210            -0.0010
H24   -0.473    -1.710    -0.070    -0.0291            0.0545             0.0031
H25   -3.551    -0.802    -0.513    -0.0427            -0.0035            0.0089
H26   -4.947    0.813     -4.498    -0.0314            0.0102             0.0072
H27   -4.184    0.672     -9.140    0.0171             0.0038             -0.0145
H28   3.726     -1.475    -7.830    -0.0335            0.0044             0.0059
H29   2.791     -1.206    -3.286    -0.0262            0.0009             -0.0223